# Geometry, computed (gas phase, Å, at the energy minimum)

24
C8H13N3
H -2.1993 0.8815 2.8807
C -2.6843 0.0652 0.9529
N -0.4993 0.6183 1.7591
H 3.1027 -0.7629 -0.1175
H 3.1223 1.2468 1.1591
H 0.0575 -1.5596 -1.9336
N -1.1521 -0.1957 -2.9035
N 1.4145 0.3276 0.4473
H 2.0561 0.6476 2.4513
H -2.7716 -0.6269 -1.0913
C -2.1416 -0.3031 -0.2750
H -1.3140 0.8026 -2.9431
H 1.6126 2.0954 1.5454
C -0.1873 -0.4984 -1.8463
C -0.7751 -0.2126 -0.4868
H 1.5714 -1.5703 -0.4544
C 2.0976 -0.9460 0.2598
C 2.0845 1.1211 1.4652
H 2.1759 -1.4982 1.2048
C -1.8241 0.5435 1.9232
H -0.7718 -0.4653 -3.8007
H -3.7464 0.0057 1.1384
H 0.7525 0.0551 -1.9302
C 0.0192 0.2288 0.5955

Structure: CN(C)c1ncccc1CN

20
C7H10ClNS
H -1.5126 0.7910 -0.6016
C 0.4755 1.5710 -0.7364
Cl -0.9255 2.7550 1.2993
H -0.7327 0.8483 -2.9254
H 0.8592 1.2377 1.3641
C -0.1964 -0.7538 -0.0862
C 0.8703 -2.7533 0.8961
C -0.1162 -2.2490 1.6935
H 0.1923 2.4098 -1.3763
C -0.5310 0.4358 -0.9316
C -0.7290 -1.0974 1.1257
H -0.4004 -2.6838 2.6389
S 1.0566 -1.8431 -0.5433
C 0.6077 2.0516 0.6901
H -1.5267 -0.5368 1.5911
H -1.1831 -0.6672 -2.5270
N -0.4978 0.0541 -2.3435
H 1.4548 1.2167 -1.0676
H 1.4821 -3.6226 1.0675
H 1.3529 2.8361 0.7727

Structure: N[C@H](CCCl)c1cccs1

12
C5H4FNO
N -0.9752 -0.3606 -0.9532
C 0.1685 -1.0496 -1.0664
H -2.7753 0.9044 -0.5589
C -1.0420 0.5442 0.0085
C 1.1397 0.0943 0.7491
H -0.1172 1.5777 1.6733
H 0.1995 -1.7832 -1.8599
C 1.2642 -0.8684 -0.2436
F 2.1659 0.3129 1.5740
O -2.1886 1.2387 0.1290
H 2.1714 -1.4392 -0.3577
C -0.0110 0.8287 0.9057

Structure: Oc1cc(F)ccn1